Computed tautomeric equilibria (isolated molecules, 298.15 K, ±1.6 kJ/mol):

{"tautomer_a": "CNc1nc[nH]c1C", "tautomer_b": "CNc1[nH]cnc1C", "delta_h_a_to_b_kj_per_mol": 5.1, "delta_g_a_to_b_kj_per_mol": 4.7}
{"tautomer_a": "C=CCSCC(=C)O", "tautomer_b": "C=CCSCC(C)=O", "delta_h_a_to_b_kj_per_mol": -44.0, "delta_g_a_to_b_kj_per_mol": -46.9}
{"tautomer_a": "C=CCSC=C(C)O", "tautomer_b": "C=CCSCC(C)=O", "delta_h_a_to_b_kj_per_mol": -26.3, "delta_g_a_to_b_kj_per_mol": -27.1}
{"tautomer_a": "C#CC1CC(=S)C(O)O1", "tautomer_b": "C#CC1CC(S)C(=O)O1", "delta_h_a_to_b_kj_per_mol": -99.6, "delta_g_a_to_b_kj_per_mol": -99.3}
{"tautomer_a": "C#CC1CC(S)=C(O)O1", "tautomer_b": "C#CC1CC(S)C(=O)O1", "delta_h_a_to_b_kj_per_mol": -81.6, "delta_g_a_to_b_kj_per_mol": -81.0}
{"tautomer_a": "C#CC1C=C(S)C(O)O1", "tautomer_b": "C#CC1CC(S)C(=O)O1", "delta_h_a_to_b_kj_per_mol": -94.1, "delta_g_a_to_b_kj_per_mol": -92.0}